## Conformers of COC(=O)[C@@H]1CC[C@H](C(F)(F)F)C[C@@H]1C (calculated, isolated molecules, atoms numbered as in the SMILES, hydrogens last, machine-learned potential, ±0.4 kJ/mol)

{"conformer": "1", "shape": "C1-O2-C3-O4 -2°; O2-C3-C5-C6 -84°; C7-C8-C9-F10 58°; C3 on C5 axial; C9 on C8 equatorial; C15 on C14 equatorial", "energy_above_the_lowest_kj_per_mol": 0.00}
{"conformer": "2", "shape": "C1-O2-C3-O4 -1°; O2-C3-C5-C6 64°; C7-C8-C9-F10 59°; C3 on C5 axial; C9 on C8 equatorial; C15 on C14 equatorial", "energy_above_the_lowest_kj_per_mol": 4.77}
{"conformer": "3", "shape": "C1-O2-C3-O4 1°; O2-C3-C5-C6 -166°; C7-C8-C9-F10 -66°", "energy_above_the_lowest_kj_per_mol": 20.16}